# Computed reaction thermochemistry (isolated molecules, 298.15 K, ±0.8 kcal/mol)

| reaction | reaction enthalpy (kcal/mol) | ΔG (kcal/mol) |
| --- | --- | --- |
| CCc1cc2ccc(OC(C)=O)cc2o1 + ClCl (chlorine) = CC(=O)Oc1ccc2cc(C(C)Cl)oc2c1 + Cl (hydrogen chloride) | -28.3 | -27.6 |
| CCc1cc2ccc(OC(C)=O)cc2o1 + ClCl (chlorine) = CCc1cc2c(Cl)cc(OC(C)=O)cc2o1 + Cl (hydrogen chloride) | -29.3 | -28.8 |
| CCCOC(=O)C(N)C1CC1 + ClCl (chlorine) = NC(C(=O)OCCCCl)C1CC1 + Cl (hydrogen chloride) | -28.4 | -27.2 |
| CCCOC(=O)C(N)C1CC1 + C (methane) = CCC (propane) + COC(=O)C(N)C1CC1 | 5.7 | 3.8 |
| ONc1c(CC2CCc3n[nH]nc3O2)ccc2c1CCCC2 + ClCl (chlorine) = ONc1c(CC2CCc3n[nH]nc3O2)cc(Cl)c2c1CCCC2 + Cl (hydrogen chloride) | -28.0 | -28.3 |
| ONc1c(CC2CCc3n[nH]nc3O2)ccc2c1CCCC2 + ClCl (chlorine) = ONc1c(CC2CCc3n[nH]nc3O2)ccc2c1CCC(Cl)C2 + Cl (hydrogen chloride) | -29.2 | -29.7 |
| CCC1CCCC(C(F)(F)F)C1 + ClCl (chlorine) = CCC1CC(Cl)CC(C(F)(F)F)C1 + Cl (hydrogen chloride) | -31.6 | -30.9 |
| CCC1CCCC(C(F)(F)F)C1 + C (methane) = CC (ethane) + CC1CCCC(C(F)(F)F)C1 | 2.1 | 1.3 |